Enthalpies of isomers, computed (gas phase, 298.15 K)

C6H9FO3 (±1.9 kJ/mol):

{"isomer": "COC(=O)[C@H]1C[C@H](F)CO1", "enthalpy_above_the_lowest_of_these_kj_per_mol": 68}
{"isomer": "COC(=O)[C@H]1CO[C@H](F)C1", "enthalpy_above_the_lowest_of_these_kj_per_mol": 29}
{"isomer": "CC(=O)O[C@H]1C[C@H](F)CO1", "enthalpy_above_the_lowest_of_these_kj_per_mol": 25}
{"isomer": "CC(=O)O[C@H]1CO[C@H](F)C1", "enthalpy_above_the_lowest_of_these_kj_per_mol": 11}
{"isomer": "O=C(F)CCC(=O)CCO", "enthalpy_above_the_lowest_of_these_kj_per_mol": 0}

C15H15NO (±1.1 kJ/mol):

{"isomer": "N#Cc1ccc(/C=C/C=C\\C=C/CCO)cc1", "enthalpy_above_the_lowest_of_these_kj_per_mol": 11}
{"isomer": "N#Cc1ccc(/C=C/C=C\\C=C\\CCO)cc1", "enthalpy_above_the_lowest_of_these_kj_per_mol": 6}
{"isomer": "N#Cc1ccc(/C=C/C=C/C=C\\CCO)cc1", "enthalpy_above_the_lowest_of_these_kj_per_mol": 3}
{"isomer": "N#Cc1ccc(/C=C/C=C/C=C/CCO)cc1", "enthalpy_above_the_lowest_of_these_kj_per_mol": 0}

C13H17ClNP (±3 kJ/mol):

{"isomer": "C=C[C@H](N/C=C/c1ccc(Cl)cc1)P(C)C", "enthalpy_above_the_lowest_of_these_kj_per_mol": 4}
{"isomer": "C=C[C@H](N/C=C/P(C)C)c1ccc(Cl)cc1", "enthalpy_above_the_lowest_of_these_kj_per_mol": 0}

C13H17NO3 (±1.1 kJ/mol):

{"isomer": "CC(=O)n1ccc(O[C@H]2CC[C@H]3COC[C@@H]32)c1", "enthalpy_above_the_lowest_of_these_kj_per_mol": 49}
{"isomer": "CC(=O)n1ccc(O[C@H]2CC[C@@H]3COC[C@H]32)c1", "enthalpy_above_the_lowest_of_these_kj_per_mol": 47}
{"isomer": "CC(=O)n1ccc(O[C@H]2CC[C@H]3COC[C@H]32)c1", "enthalpy_above_the_lowest_of_these_kj_per_mol": 6}
{"isomer": "CC(=O)n1ccc(O[C@H]2CC[C@@H]3COC[C@@H]32)c1", "enthalpy_above_the_lowest_of_these_kj_per_mol": 0}

C12H9F3O3 (±1.2 kJ/mol):

{"isomer": "O=CC(=O)/C=C\\[C@H](O)c1ccc(C(F)(F)F)cc1", "enthalpy_above_the_lowest_of_these_kj_per_mol": 3}
{"isomer": "O=CC(=O)/C=C/[C@H](O)c1ccc(C(F)(F)F)cc1", "enthalpy_above_the_lowest_of_these_kj_per_mol": 0}

C6H7ClO4 (±0.9 kJ/mol):

{"isomer": "COC(=O)[C@H](O)/C=C\\C(=O)Cl", "enthalpy_above_the_lowest_of_these_kj_per_mol": 12}
{"isomer": "COC(=O)[C@H](O)/C=C/C(=O)Cl", "enthalpy_above_the_lowest_of_these_kj_per_mol": 0}

C14H20 (±3 kJ/mol):

{"isomer": "CC(C)(CCc1ccccc1)C1CC1", "enthalpy_above_the_lowest_of_these_kj_per_mol": 109}
{"isomer": "C[C@H]1CCCC[C@@H]1Cc1ccccc1", "enthalpy_above_the_lowest_of_these_kj_per_mol": 0}

C7H15N3O2 (±0.9 kJ/mol):

{"isomer": "CO/C(CCN)=N\\CNC(C)=O", "enthalpy_above_the_lowest_of_these_kj_per_mol": 20}
{"isomer": "CO/C(CCN)=N/CNC(C)=O", "enthalpy_above_the_lowest_of_these_kj_per_mol": 0}